Computed tautomeric equilibria (gas phase, 298.15 K, ±0.5 kcal/mol)

tautomer A                     tautomer B                     ΔH (A to B) (kcal/mol)  ΔG (A to B) (kcal/mol)  B at equilibrium (%)
CC(=O)COC(=O)C(N)CN            CC(O)=COC(O)C(=N)CN            25.0                    25.8                    <1
CC(=O)COC(=O)C(N)CN            CC(O)=COC(O)=C(N)CN            31.2                    31.7                    <1
CC(=O)COC(=O)C(N)CN            CC(O)=COC(O)C(N)=CN            26.4                    26.6                    <1
CC(=O)COC(=O)C(N)CN            C=C(O)COC(O)C(=N)CN            26.8                    28.1                    <1
CC(=O)COC(=O)C(N)CO            CC(O)=COC(O)=C(N)CO            36.0                    35.0                    <1
CC(=O)COC(=O)C(N)CO            CC(O)=COC(=O)C(N)CO            11.8                    11.0                    <1
CC(=O)COC(=O)C(N)CO            C=C(O)COC(O)C(N)C=O            26.5                    26.6                    <1
CC(=O)COC(=O)C(N)CO            C=C(O)COC(O)C(=N)CO            32.3                    32.6                    <1
CC(=O)COC(=O)C(N)F             CC(O)=COC(=O)C(N)F             8.7                     9.0                     <1
CC(=O)COC(=O)C(N)F             CC(=O)COC(O)C(=N)F             16.9                    17.4                    <1
CC(=O)COC(=O)C(N)F             C=C(O)COC(O)=C(N)F             39.6                    40.2                    <1
CC(=O)COC(=O)C(N)F             CC(O)=COC(O)C(=N)F             24.6                    25.3                    <1
CC(=O)COC(=O)C(N)N             CC(=O)COC(O)=C(N)N             21.4                    21.9                    <1
CC(=O)COC(=O)C(N)N             CC(O)=COC(O)C(=N)N             15.6                    16.7                    <1
CC(=O)COC(=O)C(N)N             C=C(O)COC(O)C(=N)N             19.1                    20.5                    <1
CC(=O)COC(=O)C(N)N             C=C(O)COC(O)=C(N)N             34.0                    34.6                    <1
CC(=O)COC(=O)C(N)NC(C)=O       CC(O)=COC(O)C(=N)N=C(C)O       25.7                    27.8                    <1
CC(=O)COC(=O)C(N)NC(C)=O       CC(=O)COC(=O)C(N)N=C(C)O       11.6                    13.1                    <1
CC(=O)COC(=O)C(N)NC(C)=O       C=C(O)COC(O)=C(N)N=C(C)O       38.2                    40.3                    <1
CC(=O)COC(=O)C(N)NC(C)=O       C=C(O)COC(O)C(=N)NC(C)=O       21.7                    23.4                    <1
CC(=O)COC(=O)C(N)O             C=C(O)COC(O)C(=N)O             21.9                    22.9                    <1
CC(=O)COC(=O)C(N)O             CC(O)=COC(=O)C(N)O             10.4                    11.3                    <1
CC(=O)COC(=O)C(N)O             CC(=O)COC(O)C(N)=O             -3.6                    -2.7                    >99
CC(=O)COC(=O)C(N)O             CC(O)=COC(O)=C(N)O             33.2                    33.5                    <1
CC(=O)COC(=O)C(N)S             C=C(O)COC(O)C(N)=S             16.3                    17.7                    <1
CC(=O)COC(=O)C(N)S             CC(O)=COC(=O)C(N)S             7.5                     7.8                     <1
CC(=O)COC(=O)C(N)S             CC(=O)COC(O)=C(N)S             20.9                    21.0                    <1
CC(=O)COC(=O)C(N)S             C=C(O)COC(O)C(=N)S             26.4                    27.5                    <1
CC(=O)COC(=O)C(N)[N+](=O)[O-]  CC(=O)COC(O)=C(N)[N+](=O)[O-]  15.1                    15.5                    <1
CC(=O)COC(=O)C(N)[N+](=O)[O-]  CC(=O)COC(=O)C(N)=[N+]([O-])O  6.9                     7.3                     <1
CC(=O)COC(=O)C(N)[N+](=O)[O-]  CC(O)=COC(O)=C(N)[N+](=O)[O-]  21.9                    23.0                    <1
CC(=O)COC(=O)C(N)[N+](=O)[O-]  CC(=O)COC(O)C(=N)[N+](=O)[O-]  22.3                    22.9                    <1
CC(=O)COC(=O)C(N)c1ccccc1      C=C(O)COC(=O)C(N)c1ccccc1      10.6                    11.4                    <1
CC(=O)COC(=O)C(N)c1ccccc1      CC(O)=COC(O)=C(N)c1ccccc1      30.2                    30.2                    <1
CC(=O)COC(=O)C(N)c1ccccc1      CC(O)=COC(=O)C(N)c1ccccc1      9.2                     9.1                     <1
CC(=O)COC(=O)C(N)c1ccccc1      CC(O)=COC(O)C(=N)c1ccccc1      24.5                    25.4                    <1
CC(=O)NC(N)C(=O)OCBr           CC(O)=NC(N)C(=O)OCBr           11.0                    12.1                    <1
CC(=O)NC(N)C(=O)OCBr           CC(=O)NC(N)=C(O)OCBr           16.2                    17.2                    <1
CC(=O)NC(N)C(=O)OCBr           C=C(O)NC(N)=C(O)OCBr           44.9                    45.6                    <1
CC(=O)NC(N)C(=O)OCBr           C=C(O)N=C(N)C(O)OCBr           28.2                    29.6                    <1
CC(=O)NC(N)C(=O)OCC#N          C=C(O)NC(N)=C(O)OCC#N          44.7                    45.5                    <1
CC(=O)NC(N)C(=O)OCC#N          CC(O)=NC(=N)C(O)OCC#N          16.5                    17.7                    <1
CC(=O)NC(N)C(=O)OCC#N          CC(O)=NC(N)=C(O)OCC#N          26.2                    27.1                    <1
CC(=O)NC(N)C(=O)OCC#N          C=C(O)NC(=N)C(O)OCC#N          31.4                    32.8                    <1
CC(=O)NC(N)C(=O)OCC(C)(C)C     C=C(O)NC(N)=C(O)OCC(C)(C)C     49.7                    50.4                    <1
CC(=O)NC(N)C(=O)OCC(C)(C)C     C=C(O)N=C(N)C(O)OCC(C)(C)C     32.6                    33.7                    <1
CC(=O)NC(N)C(=O)OCC(C)(C)C     CC(O)=NC(N)=C(O)OCC(C)(C)C     29.5                    30.1                    <1
CC(=O)NC(N)C(=O)OCC(C)(C)C     CC(O)=NC(N)C(=O)OCC(C)(C)C     10.7                    11.8                    <1